# Conformers, computed (isolated molecules, atoms numbered as in the SMILES, hydrogens last, ±0.1 kcal/mol)

## CN(/C=C\[Si](C)(C)C)Cc1ccc(Cl)cc1

conformer	shape	ΔE (kcal/mol)
1	C1-N2-C3-C4 6°; C3-C4-Si5-C6 -171°; C1-N2-C9-C10 63°; N2-C9-C10-C11 38°	0.00
2	C1-N2-C3-C4 -5°; C3-C4-Si5-C6 167°; C1-N2-C9-C10 -63°; N2-C9-C10-C11 138°	0.00
3	C1-N2-C3-C4 3°; C3-C4-Si5-C6 173°; C1-N2-C9-C10 -64°; N2-C9-C10-C11 -40°	0.12
4	C1-N2-C3-C4 -4°; C3-C4-Si5-C6 70°; C1-N2-C9-C10 63°; N2-C9-C10-C11 -137°	0.14
5	C1-N2-C3-C4 -170°; C3-C4-Si5-C6 64°; C1-N2-C9-C10 67°; N2-C9-C10-C11 34°	0.19

## CN(/C=C/[Si](C)(C)C)Cc1ccc(N)cc1

conformer	shape	ΔE (kcal/mol)
1	C1-N2-C3-C4 7°; C3-C4-Si5-C6 5°; C1-N2-C9-C10 60°; N2-C9-C10-C11 -136°; C12-C13-N14-H35 -27°	0.00
2	C1-N2-C3-C4 -7°; C3-C4-Si5-C6 -3°; C1-N2-C9-C10 -60°; N2-C9-C10-C11 128°; C12-C13-N14-H35 156°	0.02
3	C1-N2-C3-C4 7°; C3-C4-Si5-C6 -122°; C1-N2-C9-C10 61°; N2-C9-C10-C11 68°; C12-C13-N14-H35 -28°	0.04
4	C1-N2-C3-C4 -9°; C3-C4-Si5-C6 -125°; C1-N2-C9-C10 66°; N2-C9-C10-C11 48°; C12-C13-N14-H35 156°	0.18